## Enthalpies of isomers, calculated (isolated molecules, 298.15 K, machine-learned potential, ±0.6 kcal/mol)

### C9H15F2NS

| isomer | enthalpy above the lowest of these (kcal/mol) |
| --- | --- |
| FC(F)[C@@H]1C[C@@H]2CCNC[C@H]2CS1 | 0.0 |
| C[C@@H]1CN[C@@H]2CCSC[C@]12C(F)F | 2.1 |
| FC(F)[C@@H]1CCCC[C@@H]2SCN[C@H]21 | 3.1 |

### C11H10N6O4S2

| isomer | enthalpy above the lowest of these (kcal/mol) |
| --- | --- |
| Cc1cc(/N=N/c2ncc(S(=O)(=O)CS)c(C(=O)O)n2)ncn1 | 0.0 |
| NC(=O)c1scnc1C(=O)/C(=N/O)c1cc(NC/C=N\O)ns1 | 27.9 |

### C11H18O2

| isomer | enthalpy above the lowest of these (kcal/mol) |
| --- | --- |
| CC(=O)C[C@H]1CC[C@H](C(C)=O)CC1 | 0.0 |
| CC(C)(C)[C@@H]1C[C@H](C2CC2)C(=O)O1 | 13.6 |
| C1CO[C@@H]2[C@@H](C1)CO[C@@H]1CCC[C@H]21 | 15.4 |
| CC(=O)C/C=C\C(=O)CC(C)(C)C | 16.8 |
| CC#CC[C@@H](OC(C)=O)C(C)(C)C | 30.1 |
| C=C[C@@H](OC(=O)CCC)C1CCC1 | 31.5 |
| O[C@@]1(/C=C/C2CCC2)CCCCO1 | 39.2 |
| C=C[C@@H](OC/C=C/COC)C1CC1 | 82.5 |